**Calculated conformers of CP(C)COC(=S)C[C@H]1CO1 (isolated molecules, atoms numbered as in the SMILES, hydrogens last, from a machine-learned potential, ±0.1 kcal/mol)**

conformer	shape	energy above the lowest (kcal/mol)
1	C1-P2-C4-O5 -50°; P2-C4-O5-C6 -179°; C4-O5-C6-S7 0°; O5-C6-C8-C9 -90°; C6-C8-C9-C10 90°	0.00
2	C1-P2-C4-O5 -53°; P2-C4-O5-C6 179°; C4-O5-C6-S7 0°; O5-C6-C8-C9 73°; C6-C8-C9-C10 91°	0.00
3	C1-P2-C4-O5 -52°; P2-C4-O5-C6 179°; C4-O5-C6-S7 -1°; O5-C6-C8-C9 -98°; C6-C8-C9-C10 88°	0.04
4	C1-P2-C4-O5 52°; P2-C4-O5-C6 -174°; C4-O5-C6-S7 0°; O5-C6-C8-C9 -75°; C6-C8-C9-C10 93°	0.05
5	C1-P2-C4-O5 -51°; P2-C4-O5-C6 -177°; C4-O5-C6-S7 -1°; O5-C6-C8-C9 -50°; C6-C8-C9-C10 -143°	0.51